**Calculated bond strengths (isolated molecules, 298.15 K, machine-learned potential, ±2 kJ/mol)**

COCC(N)(O)[N+](=O)[O-]

bond: radicals formed; bond dissociation enthalpy (kJ/mol)
C-O: [CH3] (methyl radical) + NC(O)(C[O])[N+](=O)[O-]; 356
C-O: C[O] (methoxy radical) + [CH2]C(N)(O)[N+](=O)[O-]; 365
C-C: [CH2]OC + N[C](O)[N+](=O)[O-]; 282
C-N: COC[C](O)[N+](=O)[O-] + [NH2] (amino radical); 351
C-O: COC[C](N)[N+](=O)[O-] + [OH] (hydroxyl radical); 352
C-H: [CH2]OCC(N)(O)[N+](=O)[O-] + [H] (hydrogen atom); 408
C-H: CO[CH]C(N)(O)[N+](=O)[O-] + [H] (hydrogen atom); 401
N-H: COCC([NH])(O)[N+](=O)[O-] + [H] (hydrogen atom); 447
O-H: COCC(N)([O])[N+](=O)[O-] + [H] (hydrogen atom); 461
C-N: COC[C](N)O + O=[N+][O-]; 252

C=C(C(F)F)C1CC1

C-C: C=[C]C1CC1 + F[CH]F; 424
C-F: C=C([CH]F)C1CC1 + [F] (fluorine atom); 447
C-C: C=[C]C(F)F + [CH]1CC1; 469
C-H: [CH]=C(C(F)F)C1CC1 + [H] (hydrogen atom); 471
C-H: C=C([C](F)F)C1CC1 + [H] (hydrogen atom); 387
C-H: C=C([C]1CC1)C(F)F + [H] (hydrogen atom); 404
C-H: C=C(C(F)F)C1[CH]C1 + [H] (hydrogen atom); 456

CC(CBr)(c1cn[nH]c1)C(C=NO)C(F)(F)F

C-C: [CH3] (methyl radical) + ON=CC([C](CBr)c1cn[nH]c1)C(F)(F)F; 313
C-C: C[C](c1cn[nH]c1)C(C=NO)C(F)(F)F + [CH2]Br; 314
C-Br: [CH2]C(C)(c1cn[nH]c1)C(C=NO)C(F)(F)F + [Br] (bromine atom); 300
C-C: C[C](CBr)C(C=NO)C(F)(F)F + [c]1cn[nH]c1; 424
C-C: C[C](CBr)c1cn[nH]c1 + ON=C[CH]C(F)(F)F; 244
C-C: CC([CH]C(F)(F)F)(CBr)c1cn[nH]c1 + [CH]=NO; 395
N-O: CC(CBr)(c1cn[nH]c1)C(C=[N])C(F)(F)F + [OH] (hydroxyl radical); 261
C-C: CC([CH]C=NO)(CBr)c1cn[nH]c1 + F[C](F)F; 340
C-F: CC(CBr)(c1cn[nH]c1)C(C=NO)[C](F)F + [F] (fluorine atom); 526
C-H: [CH2]C(CBr)(c1cn[nH]c1)C(C=NO)C(F)(F)F + [H] (hydrogen atom); 432
C-H: CC([CH]Br)(c1cn[nH]c1)C(C=NO)C(F)(F)F + [H] (hydrogen atom); 418
C-H: CC(CBr)(c1[c]n[nH]c1)C(C=NO)C(F)(F)F + [H] (hydrogen atom); 491
N-H: CC(CBr)(C1=C[N]N=C1)C(C=NO)C(F)(F)F + [H] (hydrogen atom); 457
C-H: CC(CBr)(c1[c][nH]nc1)C(C=NO)C(F)(F)F + [H] (hydrogen atom); 499
C-H: CC(CBr)([C](C=NO)C(F)(F)F)c1cn[nH]c1 + [H] (hydrogen atom); 373
C-H: CC(CBr)(c1cn[nH]c1)C([C]=NO)C(F)(F)F + [H] (hydrogen atom); 439
O-H: CC(CBr)(c1cn[nH]c1)C(C=N[O])C(F)(F)F + [H] (hydrogen atom); 354

C=CC1CN(C(=O)O)CCO1

C-C: [CH]=C (vinyl radical) + O=C(O)N1C[CH]OCC1; 415
C-N: C=CC1C[N]CCO1 + O=[C]O; 404
C-O: C=CC1CN([C]=O)CCO1 + [OH] (hydroxyl radical); 452
C-H: [CH]=CC1CN(C(=O)O)CCO1 + [H] (hydrogen atom); 468
C-H: C=[C]C1CN(C(=O)O)CCO1 + [H] (hydrogen atom); 460
C-H: C=C[C]1CN(C(=O)O)CCO1 + [H] (hydrogen atom); 349
C-H: C=CC1[CH]N(C(=O)O)CCO1 + [H] (hydrogen atom); 398
O-H: C=CC1CN(C([O])=O)CCO1 + [H] (hydrogen atom); 454
C-H: C=CC1CN(C(=O)O)[CH]CO1 + [H] (hydrogen atom); 396
C-H: C=CC1CN(C(=O)O)C[CH]O1 + [H] (hydrogen atom); 408

CC(C)(C)CC=Cc1cccc(C=O)c1

C-C: [CH3] (methyl radical) + C[C](C)CC=Cc1cccc(C=O)c1; 367
C-C: C[C](C)C (tert-butyl radical) + [CH2]C=Cc1cccc(C=O)c1; 285
C-C: [CH2]C(C)(C)C + [CH]=Cc1cccc(C=O)c1; 426
C-C: [CH]=CCC(C)(C)C + O=Cc1c[c]ccc1; 491
C-C: CC(C)(C)CC=Cc1c[c]ccc1 + [CH]=O (formyl radical); 414
C-H: [CH2]C(C)(C)CC=Cc1cccc(C=O)c1 + [H] (hydrogen atom); 427
C-H: CC(C)(C)[CH]C=Cc1cccc(C=O)c1 + [H] (hydrogen atom); 353
C-H: CC(C)(C)C[C]=Cc1cccc(C=O)c1 + [H] (hydrogen atom); 448
C-H: CC(C)(C)CC=[C]c1cccc(C=O)c1 + [H] (hydrogen atom); 435
C-H: CC(C)(C)CC=Cc1[c]ccc(C=O)c1 + [H] (hydrogen atom); 473
C-H: CC(C)(C)CC=Cc1c[c]cc(C=O)c1 + [H] (hydrogen atom); 472
C-H: CC(C)(C)CC=Cc1cc[c]c(C=O)c1 + [H] (hydrogen atom); 476
C-H: CC(C)(C)CC=Cc1cccc([C]=O)c1 + [H] (hydrogen atom); 380
C-H: CC(C)(C)CC=Cc1[c]c(C=O)ccc1 + [H] (hydrogen atom); 472

CC(=O)NCC#CCC(F)(F)F

C-C: [CH3] (methyl radical) + O=[C]NCC#CCC(F)(F)F; 372
C-N: C[C]=O (acetyl radical) + [NH]CC#CCC(F)(F)F; 403
C-N: CC([NH])=O + [CH2]C#CCC(F)(F)F; 345
C-C: [CH2]NC(C)=O + [C]#CCC(F)(F)F; 491
C-C: [C]#CCNC(C)=O + [CH2]C(F)(F)F; 527
C-C: [CH2]C#CCNC(C)=O + F[C](F)F; 367
C-F: CC(=O)NCC#CC[C](F)F + [F] (fluorine atom); 534
C-H: [CH2]C(=O)NCC#CCC(F)(F)F + [H] (hydrogen atom); 412
N-H: CC(=O)[N]CC#CCC(F)(F)F + [H] (hydrogen atom); 453
C-H: CC(=O)N[CH]C#CCC(F)(F)F + [H] (hydrogen atom); 344
C-H: CC(=O)NCC#C[CH]C(F)(F)F + [H] (hydrogen atom); 383